**Calculated reaction enthalpies from bond strengths (isolated molecules, 298.15 K, bond dissociation enthalpies in kcal/mol, ±0.5 kcal/mol)**

COCC(CO)C[Si](C)(C)C + water (O) -> OCO + COCCC[Si](C)(C)C
Broken: C-C in COCC(CO)C[Si](C)(C)C 83.6, O-H in water (O) 118.6
Formed: C-O in OCO 98.7, C-H in COCCC[Si](C)(C)C 96.8
ΔH = 202.2 - 195.5 = 6.7 kcal/mol

O=C1CC(C(=O)O)CN1 + chlorine (ClCl) -> hydrogen chloride (Cl) + O=C(O)C1CC(=O)N(Cl)C1
Broken: H-N in O=C1CC(C(=O)O)CN1 108.0, Cl-Cl in chlorine (ClCl) 57.8
Formed: H-Cl in hydrogen chloride (Cl) 103.0, N-Cl in O=C(O)C1CC(=O)N(Cl)C1 63.2
ΔH = 165.8 - 166.2 = -0.4 kcal/mol